**Conformers, calculated (isolated molecules, atoms numbered as in the SMILES, hydrogens last, from a machine-learned potential, ±0.4 kJ/mol)**

COC(=O)[C@@H]1[C@@H]2CSCC[C@@H]2[C@H](C)S[C@@H]1OC:

conformer,shape,ΔE (kJ/mol)
1,C1-O2-C3-O4 -5°; O2-C3-C5-C6 -100°; S14-C15-O16-C17 70°; C3 on C5 axial; C7 on C6 equatorial; C10 on C11 axial; C13 on C12 equatorial; O16 on C15 equatorial; C5 on C6 axial; C12 on C11 equatorial,0.00
2,C1-O2-C3-O4 -1°; O2-C3-C5-C6 -49°; S14-C15-O16-C17 74°,4.33
3,C1-O2-C3-O4 3°; O2-C3-C5-C6 82°; S14-C15-O16-C17 71°; C3 on C5 axial; C7 on C6 equatorial; C10 on C11 axial; C13 on C12 equatorial; O16 on C15 equatorial; C5 on C6 axial; C12 on C11 equatorial,4.75
4,C1-O2-C3-O4 -6°; O2-C3-C5-C6 -105°; S14-C15-O16-C17 160°; C3 on C5 axial; C7 on C6 equatorial; C10 on C11 axial; C13 on C12 equatorial; O16 on C15 equatorial; C5 on C6 axial; C12 on C11 equatorial,9.64
5,C1-O2-C3-O4 -1°; O2-C3-C5-C6 -40°; S14-C15-O16-C17 76°,10.02

COC(=O)[C@@H]1[C@@H]2CSCC[C@H]2[C@@H](C)S[C@@H]1OC:

conformer,shape,ΔE (kJ/mol)
1,C1-O2-C3-O4 -2°; O2-C3-C5-C6 -56°; S14-C15-O16-C17 74°,0.00
2,C1-O2-C3-O4 0°; O2-C3-C5-C6 137°; S14-C15-O16-C17 72°,4.28
3,C1-O2-C3-O4 3°; O2-C3-C5-C6 -132°; S14-C15-O16-C17 70°; C3 on C5 axial; C7 on C6 equatorial; C10 on C11 equatorial; C13 on C12 axial; O16 on C15 equatorial; C5 on C6 equatorial; C12 on C11 equatorial,6.08
4,C1-O2-C3-O4 -3°; O2-C3-C5-C6 62°; S14-C15-O16-C17 72°; C3 on C5 axial; C7 on C6 equatorial; C10 on C11 equatorial; C13 on C12 axial; O16 on C15 equatorial; C5 on C6 equatorial; C12 on C11 equatorial,11.32
5,C1-O2-C3-O4 -3°; O2-C3-C5-C6 51°; S14-C15-O16-C17 166°; C3 on C5 axial; C7 on C6 equatorial; C10 on C11 equatorial; C13 on C12 axial; O16 on C15 equatorial; C5 on C6 equatorial; C12 on C11 equatorial,14.59

COC(=O)[C@@H]1[C@@H]2CSCC[C@H]2[C@H](C)S[C@@H]1OC:

conformer,shape,ΔE (kJ/mol)
1,C1-O2-C3-O4 -1°; O2-C3-C5-C6 -54°; S14-C15-O16-C17 75°,0.00
2,C1-O2-C3-O4 3°; O2-C3-C5-C6 -138°; S14-C15-O16-C17 71°; C3 on C5 axial; C7 on C6 equatorial; C10 on C11 equatorial; C13 on C12 equatorial; O16 on C15 equatorial; C5 on C6 equatorial; C12 on C11 equatorial,2.69
3,C1-O2-C3-O4 1°; O2-C3-C5-C6 139°; S14-C15-O16-C17 71°,4.47
4,C1-O2-C3-O4 4°; O2-C3-C5-C6 -144°; S14-C15-O16-C17 163°; C3 on C5 axial; C7 on C6 equatorial; C10 on C11 equatorial; C13 on C12 equatorial; O16 on C15 equatorial; C5 on C6 equatorial; C12 on C11 equatorial,7.82

C#CCCNC(=O)CC#CC:

conformer,shape,ΔE (kJ/mol)
1,C2-C3-C4-N5 62°; C3-C4-N5-C6 82°; C4-N5-C6-O7 5°; N5-C6-C8-C9 7°,0.00
2,C2-C3-C4-N5 61°; C3-C4-N5-C6 83°; C4-N5-C6-O7 7°; N5-C6-C8-C9 9°,0.04
3,C2-C3-C4-N5 -61°; C3-C4-N5-C6 -83°; C4-N5-C6-O7 -5°; N5-C6-C8-C9 -5°,0.05
4,C2-C3-C4-N5 59°; C3-C4-N5-C6 119°; C4-N5-C6-O7 3°; N5-C6-C8-C9 8°,1.03
5,C2-C3-C4-N5 179°; C3-C4-N5-C6 78°; C4-N5-C6-O7 0°; N5-C6-C8-C9 2°,3.33